Distorted molecules, computed positions (Å) and forces (kJ/mol/Å, ±0.9). Atoms in the order of the SMILES, hydrogens last

## NCSCCC(=O)O

Energy above the relaxed shape: 191.5 kJ/mol

atom x y z Fx Fy Fz
N1 2.183 -0.997 0.415 153.2 -10.1 335.7
C2 1.187 -1.428 -0.424 -123.9 -41.6 -267.7
S3 -0.411 -2.037 0.155 -113.4 126.9 130.9
C4 -1.069 -0.472 1.040 5.3 -61.0 -157.3
C5 -1.501 0.637 -0.006 70.9 -242.0 646.8
C6 -0.480 1.458 -0.360 867.7 182.4 -472.3
O7 0.726 1.471 0.058 -427.5 68.7 -13.6
O8 -0.668 2.021 -1.650 17.0 77.9 179.7
H9 2.299 -1.601 1.298 -30.1 108.6 -195.4
H10 2.019 -0.052 0.727 -0.3 14.2 6.5
H11 1.517 -2.331 -0.902 22.8 -55.9 -49.7
H12 0.979 -0.716 -1.273 46.4 -45.1 103.6
H13 -1.936 -0.809 1.648 82.6 36.1 -27.3
H14 -0.209 -0.079 1.579 -35.1 -16.7 50.2
H15 -2.101 0.236 -0.646 -277.9 -208.5 -465.1
H16 -2.134 1.261 0.506 -189.1 165.2 168.3
H17 0.063 2.676 -1.789 -68.9 -99.1 26.7

Bond to hydrogen, length, relaxed length, force on H away from its neighbour:
N1–H9 1.076 1.011 -224.5
N1–H10 1.009 1.011 15.4
C2–H11 1.074 1.090 76.1
C2–H12 1.127 1.087 -115.1
C4–H13 1.111 1.089 -90.3
C4–H14 1.088 1.091 -8.9
C5–H15 0.965 1.088 568.1
C5–H16 1.026 1.095 301.2
O8–H17 0.991 0.967 -120.0

## O=C1[C@H](O)CC[C@H]1c1ccncc1

Energy above the relaxed shape: 35.6 kJ/mol

atom x y z Fx Fy Fz
O1 -2.365 0.707 -0.103 173.0 -137.7 -61.6
C2 -1.494 -0.150 -0.351 -282.1 188.9 144.1
C3 -1.716 -1.205 -1.368 31.7 -16.9 -236.1
O4 -3.066 -1.460 -1.701 48.6 30.6 48.6
C5 -0.939 -2.385 -0.827 29.9 -52.6 -45.4
C6 0.293 -1.684 -0.245 -1.8 -59.8 166.1
C7 -0.273 -0.441 0.484 36.4 -36.2 -55.4
C8 0.647 0.737 0.652 73.7 -101.1 -39.2
C9 2.026 0.613 0.399 -20.5 151.4 69.3
C10 2.817 1.751 0.638 -135.9 -2.0 -10.9
N11 2.331 2.944 1.049 142.1 -86.9 -44.7
C12 1.040 3.006 1.240 -64.3 205.6 98.2
C13 0.173 1.953 1.068 -173.5 63.5 50.4
H14 -1.185 -0.838 -2.316 -34.7 -34.0 98.1
H15 -3.538 -0.643 -1.493 -3.0 -6.6 2.0
H16 -0.664 -3.151 -1.589 -34.6 61.7 52.6
H17 -1.555 -2.854 -0.058 16.0 -8.4 7.9
H18 0.955 -1.374 -1.017 47.7 23.5 -81.0
H19 0.883 -2.321 0.448 -39.8 29.3 -44.9
H20 -0.644 -0.755 1.467 -7.8 10.5 -8.5
H21 2.483 -0.297 0.086 15.0 -39.5 -15.3
H22 3.854 1.739 0.461 109.9 -17.0 -13.4
H23 0.713 4.018 1.627 -4.0 -134.6 -56.9
H24 -0.900 2.121 1.284 78.0 -31.5 -23.8

Bond to hydrogen, length, relaxed length, force on H away from its neighbour:
C3–H14 1.147 1.102 -108.0
O4–H15 0.966 0.965 -3.7
C5–H16 1.115 1.086 -86.9
C5–H17 1.091 1.091 0.1
C6–H18 1.063 1.092 95.4
C6–H19 1.111 1.087 -65.9
C7–H20 1.097 1.096 -8.0
C9–H21 1.065 1.080 44.7
C10–H22 1.052 1.082 110.8
C12–H23 1.132 1.083 -138.7
C13–H24 1.107 1.080 -85.0

## C=CCS/C=C/N(C)C

Energy above the relaxed shape: 53.5 kJ/mol

atom x y z Fx Fy Fz
C1 1.777 1.913 -0.417 -6.2 19.9 13.5
C2 2.569 0.968 0.088 -25.8 -62.8 -144.9
C3 2.842 -0.307 -0.731 310.0 -11.0 851.0
S4 2.042 -1.728 0.195 4.1 46.3 -71.5
C5 0.375 -1.398 -0.221 -9.2 -8.6 12.1
C6 -0.448 -0.833 0.685 1.7 0.3 -1.4
N7 -1.799 -0.619 0.555 -2.3 -1.1 -1.0
C8 -2.334 0.524 1.268 -0.6 -1.2 -0.7
C9 -2.386 -0.854 -0.744 1.8 0.0 2.3
H10 1.554 2.816 0.132 -3.7 2.7 0.1
H11 1.337 1.805 -1.401 1.0 2.3 2.4
H12 2.987 1.087 1.081 10.6 -30.3 -12.8
H13 3.939 -0.552 -0.550 -117.3 21.0 -76.5
H14 2.583 -0.278 -1.654 -162.1 21.4 -571.3
H15 0.035 -1.692 -1.204 -0.8 -1.6 -0.9
H16 -0.040 -0.535 1.643 0.0 0.3 0.2
H17 -1.880 0.580 2.254 0.7 0.0 0.5
H18 -2.142 1.466 0.742 0.3 2.0 -0.4
H19 -3.409 0.406 1.389 -1.0 -0.1 -0.4
H20 -1.997 -0.164 -1.503 -0.2 0.5 -0.4
H21 -2.177 -1.873 -1.063 0.3 0.0 -0.1
H22 -3.464 -0.727 -0.673 -1.2 0.4 -0.2

Bond to hydrogen, length, relaxed length, force on H away from its neighbour:
C1–H10 1.080 1.080 3.1
C1–H11 1.083 1.083 -2.8
C2–H12 1.084 1.084 -11.0
C3–H13 1.139 1.089 -129.7
C3–H14 0.959 1.089 594.2
C5–H15 1.081 1.081 1.5
C6–H16 1.083 1.083 0.3
C8–H17 1.087 1.087 0.7
C8–H18 1.096 1.096 2.0
C8–H19 1.088 1.088 1.0
C9–H20 1.097 1.097 0.5
C9–H21 1.088 1.088 0.1
C9–H22 1.088 1.088 1.2

## O=[N+]([O-])[C@H]1CCC=C[C@@H]1B(O)O

Energy above the relaxed shape: 123.0 kJ/mol

atom x y z Fx Fy Fz
O1 2.466 -0.023 1.730 -157.3 4.5 -106.7
N2 1.461 0.654 1.405 350.4 511.8 360.8
O3 1.491 1.953 1.680 -67.7 -412.4 -142.4
C4 0.275 0.061 0.911 -100.5 186.4 -292.1
C5 -0.981 0.765 1.419 112.6 106.6 -138.9
C6 -2.162 0.105 0.843 -198.1 -326.9 -17.4
C7 -2.096 -0.162 -0.681 29.2 84.9 281.9
C8 -0.941 -0.011 -1.282 -101.8 -33.0 -344.6
C9 0.337 0.187 -0.656 302.7 183.4 -8.0
B10 1.498 -0.695 -1.396 -88.9 21.2 -85.4
O11 1.438 -0.794 -2.777 -61.8 40.8 109.2
O12 2.498 -1.334 -0.777 39.6 -9.2 55.6
H13 0.395 -0.936 1.146 -37.8 -213.3 75.6
H14 -0.904 0.753 2.467 -47.7 8.5 143.2
H15 -1.009 1.825 1.071 53.5 -70.8 31.6
H16 -3.091 0.648 1.063 30.4 -7.8 2.4
H17 -2.292 -0.945 1.331 0.5 154.4 -52.5
H18 -2.992 -0.425 -1.171 -75.0 -7.5 -54.9
H19 -0.963 -0.070 -2.416 36.8 -8.2 143.7
H20 0.726 1.281 -0.918 -78.5 -170.1 63.5
H21 2.112 -1.388 -3.084 46.2 -24.7 -23.5
H22 2.567 -1.116 0.163 13.3 -18.5 -1.2

Bond to hydrogen, length, relaxed length, force on H away from its neighbour:
C4–H13 1.031 1.090 219.0
C5–H14 1.051 1.090 139.2
C5–H15 1.116 1.090 -78.4
C6–H16 1.098 1.090 -29.1
C6–H17 1.165 1.094 -161.2
C7–H18 1.055 1.082 91.1
C8–H19 1.136 1.081 -143.8
C9–H20 1.190 1.099 -196.0
O11–H21 0.949 0.960 55.9
O12–H22 0.967 0.965 -4.4

## FCSCF

Energy above the relaxed shape: 23.7 kJ/mol

atom x y z Fx Fy Fz
F1 1.914 -0.787 -0.463 -213.8 165.5 -121.6
C2 0.805 0.047 -1.085 112.8 -125.1 88.3
S3 -0.816 -0.592 -0.694 48.8 0.1 0.8
C4 -0.880 -0.101 1.022 -0.1 4.5 6.8
F5 -1.044 1.263 1.165 -0.1 -1.5 -1.7
H6 0.905 1.065 -0.718 28.5 -21.8 17.3
H7 0.912 0.016 -2.167 26.1 -19.7 14.2
H8 0.040 -0.383 1.529 -0.2 -1.7 -4.3
H9 -1.735 -0.603 1.468 -2.0 -0.4 0.0

Bond to hydrogen, length, relaxed length, force on H away from its neighbour:
C2–H6 1.087 1.087 -12.0
C2–H7 1.088 1.088 -11.0
C4–H8 1.088 1.088 -1.7
C4–H9 1.087 1.087 1.8

## N#C[C@H](C=O)CCC(=O)O

Energy above the relaxed shape: 844.0 kJ/mol

atom x y z Fx Fy Fz
N1 -2.444 -1.409 2.353 566.5 173.0 -277.3
C2 -1.416 -1.074 1.753 -959.3 -282.8 499.7
C3 -0.444 -0.698 0.864 246.9 -608.0 240.3
C4 0.850 -1.058 1.871 299.1 317.5 -553.6
O5 1.806 -0.221 1.744 -304.0 -333.2 200.4
C6 -0.656 0.521 0.353 1111.5 832.7 157.2
C7 0.547 0.995 -0.728 -516.8 247.5 -124.7
C8 0.167 0.269 -2.031 1772.8 1942.0 221.2
O9 -0.556 -0.460 -2.014 -1616.0 -1730.3 -277.3
O10 0.999 1.046 -3.070 -335.8 -648.0 -312.8
H11 -0.562 -1.437 0.055 90.5 -39.5 22.5
H12 0.920 -2.172 2.006 14.6 102.4 101.0
H13 -0.351 1.475 1.324 -73.6 -270.5 -221.8
H14 -1.480 0.900 0.154 -752.4 231.0 -232.4
H15 1.474 0.750 -0.435 308.6 -77.0 128.6
H16 0.522 2.158 -1.025 -4.3 -248.5 112.4
H17 0.700 0.166 -3.992 151.7 391.8 316.8

Bond to hydrogen, length, relaxed length, force on H away from its neighbour:
C3–H11 1.102 1.094 0.3
C4–H12 1.124 1.103 -88.4
C6–H13 1.395 1.089 -355.5
C6–H14 0.929 1.089 811.8
C7–H15 1.003 1.089 341.7
C7–H16 1.201 1.090 -268.4
O10–H17 1.309 0.966 -521.1